# Dissociation curves, computed (gas phase, molecules kept rigid in the shapes that they have in contact, zero with the same shapes far apart, machine-learned potential, ±0.1 kcal/mol)

## CC[C@@H](C)Cl and CNC(C)=O (N-methylacetamide), C···O

distance (Å): energy (kcal/mol)
- 2.77: -2.6
- 2.97: -4.7
- 3.17: -5.1
- 3.37: -4.9
- 3.57: -4.3
- 3.87: -3.4
- 4.17: -2.7
- 4.67: -1.7
- 5.17: -1.2
- 6.17: -0.6
- 7.17: -0.4
- 9.17: -0.2

## C#CC/C=C/Cl and CC=O (acetaldehyde), C···C

- 2.92: -3.6
- 3.12: -5.3
- 3.32: -5.7
- 3.52: -5.5
- 3.72: -5.0
- 4.02: -4.1
- 4.32: -3.2
- 4.82: -2.1
- 5.32: -1.4
- 6.32: -0.6
- 7.32: -0.3
- 9.32: -0.1

## CCO (ethanol) and CC(N)=O (acetamide), H···O

- 1.47: -4.5
- 1.67: -9.9
- 1.87: -11.1
- 2.07: -10.5
- 2.27: -9.1
- 2.57: -6.9
- 2.87: -5.0
- 3.37: -2.9
- 3.87: -1.8
- 4.87: -0.7
- 5.87: -0.4
- 7.87: -0.1